**Molecules in contact (computed, isolated molecules, best geometry found, against the relaxed molecules far apart, ±0.1 kcal/mol)**

| pair | energy gained on contact (kcal/mol) |
| --- | --- |
| ethane, CC with pyridine, c1ccncc1 | 2.1 |
| C=C[C@@H](F)CC with fluorobenzene, Fc1ccccc1 | 3.7 |
| COCOCO with fluoroform, FC(F)F | 3.7 |
| BrC1CCC1 with hydrogen bromide, Br | 4.0 |
| C=C[C@@H]1CCN1 with chloromethane, CCl | 4.3 |
| Brc1ccco1 with hydrogen fluoride, F | 5.3 |
| O/N=C/CCl with methanol, CO | 8.5 |
| cyanide, [C-]#N with dimethyl sulfoxide, CS(C)=O | 17.7 |